Geometry and vibrations of CN(C)/C=C/CC(=O)O, C6H11NO2 (computed, isolated molecules, Å, at the energy minimum):

20
CN(C)/C=C/CC(=O)O
H 2.4237 -0.2548 0.5022
H -2.2424 0.6358 -0.7612
H -1.9052 -0.9463 -1.4870
H -1.5351 -0.9324 2.6373
H 4.1173 2.2673 -1.0495
H -3.1248 -0.9851 1.8698
H 0.3642 -0.8422 1.4284
H 2.5332 -0.8306 -1.1405
O 3.8614 1.4128 -0.6809
H -3.3204 -0.7431 -0.4500
H 0.0751 0.0739 -1.4874
C 2.0447 -0.0843 -0.5055
C 0.5561 -0.1946 -0.5582
C -2.1368 -0.5308 1.8242
C 2.5542 1.2496 -0.9850
C -2.2836 -0.4489 -0.5959
N -1.5137 -0.8575 0.5562
C -0.1501 -0.6170 0.4998
H -2.2430 0.5511 1.9719
O 1.9254 2.0773 -1.5887

Harmonic vibrations (cm^-1): 32, 50, 88, 160, 189, 235, 242, 286, 313, 382, 448, 455, 521, 599, 647, 665, 798, 858, 906, 954, 969, 1084, 1108, 1123, 1130, 1155, 1176, 1214, 1264, 1299, 1330, 1371, 1382, 1425, 1448, 1461, 1475, 1492, 1499, 1516, 1529, 1719, 1820, 2976, 2980, 3021, 3083, 3087, 3093, 3128, 3133, 3149, 3206, 3775
Zero-point energy: 445.3 kJ/mol
Entropy at 298.15 K (vibrations below 60 cm^-1 counted as 60): 417.7 J/(mol K)
Rotational constants (GHz): 4.139, 0.634, 0.598